## Molecules in contact (computed, isolated molecules, best geometry found, against the relaxed molecules far apart, ±0.4 kJ/mol)

{"pair": "CC[C@@H](Cl)Br with c1ccoc1 (furan)", "binding_energy_kj_per_mol": 18, "closest_contact": "H···C 2.72 Å"}
{"pair": "CC(=O)O (acetic acid) with C[N+](=O)[O-] (nitromethane)", "binding_energy_kj_per_mol": 36, "closest_contact": "H···O 1.91 Å"}